Relaxed molecules, calculated positions (Å). Atoms in the order of the SMILES, hydrogens last

## NC[C@@H]1O[C@@H]1C=O

atom	x (Å)	y (Å)	z (Å)
N1	-1.22	0.62	0.74
C2	-0.30	1.31	-0.15
C3	0.50	0.32	-0.96
O4	-0.19	-0.85	-1.41
C5	0.88	-1.01	-0.47
C6	0.53	-1.53	0.89
O7	1.37	-1.65	1.74
H8	-1.94	0.17	0.21
H9	-1.66	1.28	1.37
H10	0.40	1.90	0.44
H11	-0.79	1.99	-0.86
H12	1.15	0.76	-1.71
H13	1.78	-1.45	-0.88
H14	-0.51	-1.85	1.04

Bonds of each atom but hydrogen, with their lengths:
N1: C2 1.45, H8 1.00, H9 1.01
C2: N1 1.45, C3 1.51, H10 1.09, H11 1.10
C3: C2 1.51, O4 1.43, C5 1.47, H12 1.09
O4: C3 1.43, C5 1.43
C5: C3 1.47, O4 1.43, C6 1.50, H13 1.08
C6: C5 1.50, O7 1.20, H14 1.10
O7: C6 1.20

## C=C(C)CC(C#N)(OC)OC

atom	x (Å)	y (Å)	z (Å)
C1	1.76	-0.33	2.22
C2	1.45	-0.64	0.96
C3	2.50	-0.71	-0.11
C4	0.03	-0.98	0.60
C5	-0.57	-0.16	-0.55
C6	-0.03	-0.62	-1.86
N7	0.34	-1.02	-2.88
O8	-1.94	-0.42	-0.50
C9	-2.70	0.18	-1.55
O10	-0.27	1.20	-0.51
C11	-0.74	1.86	0.67
H12	2.78	-0.13	2.51
H13	1.01	-0.29	2.99
H14	3.49	-0.57	0.31
H15	2.47	-1.67	-0.63
H16	2.34	0.06	-0.87
H17	-0.05	-2.03	0.31
H18	-0.62	-0.84	1.46
H19	-2.42	-0.24	-2.52
H20	-2.55	1.26	-1.57
H21	-3.74	-0.05	-1.33
H22	-0.55	2.92	0.50
H23	-1.80	1.70	0.81
H24	-0.19	1.54	1.55

Bonds of each atom but hydrogen, with their lengths:
C1: C2 1.33, H12 1.08, H13 1.08
C2: C1 1.33, C3 1.50, C4 1.50
C3: C2 1.50, H14 1.08, H15 1.09, H16 1.09
C4: C2 1.50, C5 1.53, H17 1.09, H18 1.09
C5: C4 1.53, C6 1.49, O8 1.40, O10 1.39
C6: C5 1.49, N7 1.16
N7: C6 1.16
O8: C5 1.40, C9 1.43
C9: O8 1.43, H19 1.09, H20 1.09, H21 1.09
O10: C5 1.39, C11 1.43
C11: O10 1.43, H22 1.09, H23 1.08, H24 1.09

## C=Cc1cc(C(=O)OC)on1

atom	x (Å)	y (Å)	z (Å)
C1	2.34	2.06	2.45
C2	2.61	0.99	1.70
C3	1.62	0.34	0.84
C4	0.25	0.66	0.62
C5	-0.15	-0.28	-0.27
C6	-1.47	-0.48	-0.89
O7	-2.41	0.23	-0.64
O8	-1.48	-1.51	-1.73
C9	-2.75	-1.75	-2.36
O10	0.87	-1.10	-0.58
N11	1.99	-0.70	0.12
H12	3.11	2.50	3.07
H13	1.37	2.51	2.47
H14	3.59	0.54	1.69
H15	-0.35	1.44	1.04
H16	-3.05	-0.88	-2.93
H17	-2.60	-2.61	-3.00
H18	-3.51	-1.96	-1.60

Bonds of each atom but hydrogen, with their lengths:
C1: C2 1.33, H12 1.08, H13 1.07
C2: C1 1.33, C3 1.46, H14 1.08
C3: C2 1.46, C4 1.42, N11 1.32
C4: C3 1.42, C5 1.35, H15 1.07
C5: C4 1.35, C6 1.47, O10 1.34
C6: C5 1.47, O7 1.20, O8 1.33
O7: C6 1.20
O8: C6 1.33, C9 1.44
C9: O8 1.44, H16 1.08, H17 1.08, H18 1.10
O10: C5 1.34, N11 1.38
N11: C3 1.32, O10 1.38

## CC(C)CC[N+](=O)[O-]

atom	x (Å)	y (Å)	z (Å)
C1	-0.08	0.87	-1.45
C2	0.17	-0.37	-0.62
C3	1.26	-1.23	-1.25
C4	0.57	-0.03	0.82
C5	-0.47	0.77	1.59
N6	-1.77	0.03	1.61
O7	-1.79	-1.03	2.22
O8	-2.71	0.50	0.99
H9	-0.92	1.46	-1.08
H10	-0.31	0.60	-2.48
H11	0.81	1.51	-1.47
H12	-0.75	-0.96	-0.59
H13	2.20	-0.68	-1.31
H14	1.44	-2.14	-0.67
H15	0.98	-1.53	-2.26
H16	0.77	-0.95	1.37
H17	1.49	0.55	0.81
H18	-0.18	0.89	2.63
H19	-0.69	1.73	1.13

Bonds of each atom but hydrogen, with their lengths:
C1: C2 1.51, H9 1.09, H10 1.09, H11 1.10
C2: C1 1.51, C3 1.52, C4 1.53, H12 1.09
C3: C2 1.52, H13 1.09, H14 1.09, H15 1.09
C4: C2 1.53, C5 1.52, H16 1.09, H17 1.09
C5: C4 1.52, N6 1.50, H18 1.09, H19 1.09
N6: C5 1.50, O7 1.22, O8 1.22
O7: N6 1.22
O8: N6 1.22